## Conformers (computed, isolated molecules, atoms numbered as in the SMILES, hydrogens last, ±0.1 kcal/mol)

### O=S(=O)(Nc1ccccc1)c1ccncc1

conformer	shape	ΔE (kcal/mol)
1	O1-S2-N4-C5 56°; S2-N4-C5-C6 115°; O1-S2-C11-C12 153°	0.00
2	O1-S2-N4-C5 -56°; S2-N4-C5-C6 63°; O1-S2-C11-C12 30°	0.02
3	O1-S2-N4-C5 58°; S2-N4-C5-C6 113°; O1-S2-C11-C12 -28°	0.04
4	O1-S2-N4-C5 -165°; S2-N4-C5-C6 -96°; O1-S2-C11-C12 -31°	2.73

### COC(=O)C[C@](O)(C#N)CO

conformer	shape	ΔE (kcal/mol)
1	C1-O2-C3-O4 -1°; O2-C3-C5-C6 153°; C3-C5-C6-O7 60°; C5-C6-O7-H17 -50°; C5-C6-C10-O11 60°; hydrogen bond O7-H···O4 1.95 Å	0.00
2	C1-O2-C3-O4 0°; O2-C3-C5-C6 155°; C3-C5-C6-O7 59°; C5-C6-O7-H17 -54°; C5-C6-C10-O11 -178°; hydrogen bond O7-H···O4 1.95 Å	0.43
3	C1-O2-C3-O4 -3°; O2-C3-C5-C6 -131°; C3-C5-C6-O7 -53°; C5-C6-O7-H17 25°; C5-C6-C10-O11 -61°; hydrogen bond O7-H···O4 1.86 Å	1.13
4	C1-O2-C3-O4 2°; O2-C3-C5-C6 -157°; C3-C5-C6-O7 -56°; C5-C6-O7-H17 46°; C5-C6-C10-O11 -178°; hydrogen bond O7-H···O4 1.91 Å; hydrogen bond O11-H···O7 2.28 Å	2.29
5	C1-O2-C3-O4 -2°; O2-C3-C5-C6 -39°; C3-C5-C6-O7 71°; C5-C6-O7-H17 -51°; C5-C6-C10-O11 61°	2.41

### N#C[C@H]1C[C@@H](C(F)(F)F)C(=O)O1

conformer	shape	ΔE (kcal/mol)
1	C4-C5-C6-F7 63°	0.00
2	C4-C5-C6-F7 180°	0.57

### COC(=O)CO

conformer	shape	ΔE (kcal/mol)
1	C1-O2-C3-O4 0°; O2-C3-C5-O6 -179°; C3-C5-O6-H12 -2°; hydrogen bond O6-H···O4 2.08 Å	0.00
2	C1-O2-C3-O4 0°; O2-C3-C5-O6 -23°; C3-C5-O6-H12 39°	2.57
3	C1-O2-C3-O4 -180°; O2-C3-C5-O6 180°; C3-C5-O6-H12 1°; hydrogen bond O6-H···O4 2.01 Å	6.72

### CC(=O)Cc1ccc(B(O)O)[nH]1

conformer	shape	ΔE (kcal/mol)
1	C1-C2-C4-C5 94°; C2-C4-C5-C6 -124°; C7-C8-B9-O10 0°; C8-B9-O10-H20 0°; C8-B9-O11-H21 180°	0.00
2	C1-C2-C4-C5 89°; C2-C4-C5-C6 -123°; C7-C8-B9-O10 1°; C8-B9-O10-H20 -180°; C8-B9-O11-H21 -179°	3.03
3	C1-C2-C4-C5 149°; C2-C4-C5-C6 -144°; C7-C8-B9-O10 18°; C8-B9-O10-H20 5°; C8-B9-O11-H21 7°; hydrogen bond N12-H···O3 2.10 Å	3.82

### O=C(/C=C(/O)c1ccc(F)cc1)CS

conformer	shape	ΔE (kcal/mol)
1	O1-C2-C3-C4 -2°; C3-C4-O5-H16 -169°; C3-C4-C6-C7 51°; O1-C2-C13-S14 -104°; C2-C13-S14-H23 60°	0.00
2	O1-C2-C3-C4 -150°; C3-C4-O5-H16 7°; C3-C4-C6-C7 38°; O1-C2-C13-S14 46°; C2-C13-S14-H23 -42°	0.00
3	O1-C2-C3-C4 4°; C3-C4-O5-H16 171°; C3-C4-C6-C7 130°; O1-C2-C13-S14 3°; C2-C13-S14-H23 -4°	0.08
4	O1-C2-C3-C4 12°; C3-C4-O5-H16 -169°; C3-C4-C6-C7 -134°; O1-C2-C13-S14 -103°; C2-C13-S14-H23 -69°	0.71
5	O1-C2-C3-C4 148°; C3-C4-O5-H16 -8°; C3-C4-C6-C7 -42°; O1-C2-C13-S14 78°; C2-C13-S14-H23 -57°	0.74